Vibrations, computed (gas phase, harmonic):

COC[C@H]1C=C1N(C)C, C7H13NO

Frequencies (harmonic, cm-1): 57, 82, 87, 120, 160, 193, 205, 233, 242, 294, 363, 403, 446, 493, 575, 625, 678, 889, 958, 987, 1009, 1070, 1085, 1089, 1115, 1131, 1163, 1177, 1187, 1218, 1234, 1264, 1297, 1365, 1379, 1423, 1448, 1472, 1478, 1492, 1499, 1502, 1510, 1510, 1523, 1528, 1845, 2969, 2989, 2990, 2993, 3010, 3044, 3051, 3086, 3090, 3133, 3139, 3155, 3303
Zero-point energy: 120.2 kcal/mol
Entropy at 298.15 K (vibrations below 60 cm^-1 counted as 60): 430.8 J/(mol K)
Rotational constants (GHz): 2.826, 0.956, 0.762

COc1ccc(C2=C[C@H]2C#N)cc1, C11H9NO

Frequencies (harmonic, cm-1): 45, 49, 80, 120, 153, 223, 236, 264, 288, 318, 413, 434, 456, 494, 528, 561, 616, 662, 663, 694, 742, 813, 827, 850, 897, 935, 959, 981, 999, 1029, 1036, 1078, 1127, 1145, 1183, 1192, 1214, 1237, 1291, 1333, 1343, 1366, 1452, 1480, 1508, 1517, 1548, 1621, 1657, 1826, 2277, 3027, 3098, 3119, 3164, 3190, 3191, 3211, 3226, 3304
Zero-point energy: 106.2 kcal/mol
Entropy at 298.15 K (vibrations below 60 cm^-1 counted as 60): 449.4 J/(mol K)
Rotational constants (GHz): 2.079, 0.377, 0.331